Vibrations, computed (isolated molecules, harmonic)

**N[C@]1(CCCc2cccnc2)CCCCc2ccn(C(=O)O)c21, C18H23N3O2**

Harmonic vibrations (cm^-1): 26, 33, 40, 61, 79, 90, 99, 130, 155, 179, 194, 230, 271, 287, 293, 312, 326, 345, 351, 377, 390, 412, 421, 436, 462, 486, 498, 505, 567, 574, 576, 623, 634, 646, 694, 699, 732, 758, 766, 782, 787, 793, 810, 837, 852, 869, 889, 903, 931, 935, 949, 974, 981, 988, 1001, 1016, 1018, 1022, 1044, 1062, 1075, 1079, 1096, 1107, 1111, 1138, 1145, 1157, 1171, 1187, 1190, 1209, 1224, 1233, 1250, 1256, 1267, 1278, 1289, 1298, 1314, 1315, 1330, 1355, 1368, 1370, 1376, 1383, 1385, 1392, 1405, 1415, 1460, 1462, 1484, 1487, 1493, 1499, 1501, 1509, 1513, 1514, 1531, 1567, 1616, 1622, 1637, 1642, 1826, 2660, 3023, 3028, 3031, 3035, 3040, 3042, 3063, 3064, 3074, 3076, 3083, 3089, 3090, 3108, 3138, 3175, 3188, 3208, 3246, 3295, 3474, 3559
Zero-point energy: 1031.9 kJ/mol
Entropy at 298.15 K (vibrations below 60 cm^-1 counted as 60): 601.3 J/(mol K)
Rotational constants (GHz): 0.404, 0.184, 0.151

**CC(=O)NCOCOCOC(F)(F)F, C6H10F3NO4**

Harmonic vibrations (cm^-1): 12, 23, 30, 44, 85, 96, 97, 112, 170, 236, 262, 306, 366, 403, 441, 443, 475, 500, 573, 580, 609, 633, 648, 661, 676, 847, 883, 964, 981, 1009, 1036, 1060, 1087, 1108, 1128, 1162, 1172, 1191, 1217, 1280, 1284, 1323, 1324, 1351, 1360, 1407, 1422, 1451, 1473, 1480, 1496, 1503, 1517, 1537, 1555, 1750, 3032, 3060, 3099, 3100, 3141, 3143, 3154, 3161, 3183, 3656
Zero-point energy: 475.9 kJ/mol
Entropy at 298.15 K (vibrations below 60 cm^-1 counted as 60): 513.7 J/(mol K)
Rotational constants (GHz): 1.123, 0.369, 0.319

**CO/C=C/[C@H]1C[C@@H]1NC(C)=O, C8H13NO2**

Harmonic vibrations (cm^-1): 45, 52, 55, 68, 90, 119, 183, 254, 273, 296, 318, 369, 403, 428, 484, 502, 621, 635, 663, 819, 834, 877, 911, 954, 970, 991, 999, 1034, 1059, 1071, 1099, 1112, 1138, 1184, 1206, 1212, 1245, 1257, 1283, 1315, 1350, 1363, 1403, 1436, 1477, 1479, 1494, 1502, 1503, 1517, 1534, 1710, 1754, 3023, 3056, 3091, 3136, 3148, 3153, 3156, 3157, 3159, 3193, 3200, 3241, 3644
Zero-point energy: 534.2 kJ/mol
Entropy at 298.15 K (vibrations below 60 cm^-1 counted as 60): 468.4 J/(mol K)
Rotational constants (GHz): 2.587, 0.454, 0.399

**CO/C=C\[C@H]1C[C@H]1NC(C)=O, C8H13NO2**

Harmonic vibrations (cm^-1): 22, 43, 51, 78, 91, 142, 166, 201, 221, 298, 349, 381, 436, 478, 534, 600, 621, 669, 737, 764, 781, 809, 867, 927, 947, 970, 1000, 1022, 1058, 1074, 1086, 1106, 1125, 1153, 1185, 1199, 1227, 1250, 1302, 1311, 1383, 1401, 1412, 1445, 1479, 1488, 1495, 1499, 1503, 1516, 1566, 1718, 1751, 3024, 3054, 3095, 3132, 3154, 3155, 3158, 3159, 3177, 3193, 3211, 3255, 3619
Zero-point energy: 534.3 kJ/mol
Entropy at 298.15 K (vibrations below 60 cm^-1 counted as 60): 464.7 J/(mol K)
Rotational constants (GHz): 1.412, 0.849, 0.650

**C[C@H](C#N)CS(C)(=O)=O, C5H9NO2S**

Harmonic vibrations (cm^-1): 34, 100, 135, 186, 204, 216, 255, 275, 314, 317, 377, 471, 514, 543, 585, 710, 777, 800, 904, 957, 976, 992, 1064, 1097, 1159, 1172, 1201, 1285, 1336, 1362, 1378, 1386, 1422, 1448, 1463, 1464, 1504, 1510, 2291, 3053, 3064, 3065, 3079, 3128, 3137, 3145, 3168, 3185
Zero-point energy: 372.1 kJ/mol
Entropy at 298.15 K (vibrations below 60 cm^-1 counted as 60): 412.4 J/(mol K)
Rotational constants (GHz): 2.264, 1.010, 0.832

**CC(=O)[C@H]1CC[C@@H](C=O)C1=O, C8H10O3**

Harmonic vibrations (cm^-1): 38, 63, 96, 143, 149, 163, 206, 275, 299, 361, 444, 492, 537, 592, 601, 657, 698, 765, 811, 883, 919, 935, 960, 976, 1031, 1040, 1090, 1117, 1160, 1180, 1196, 1198, 1230, 1278, 1291, 1332, 1351, 1361, 1400, 1411, 1476, 1485, 1488, 1510, 1767, 1775, 1795, 2972, 3013, 3044, 3058, 3083, 3084, 3118, 3130, 3140, 3168
Zero-point energy: 441.6 kJ/mol
Entropy at 298.15 K (vibrations below 60 cm^-1 counted as 60): 431.1 J/(mol K)
Rotational constants (GHz): 1.647, 0.855, 0.772